# Bonds broken and formed (calculated, isolated molecules, 298.15 K, bond dissociation enthalpies in kJ/mol, machine-learned potential, ±1.9 kJ/mol)

CCC(C)CF + ClCl (chlorine) → CC(Cl)CF + CCCl (chloroethane); broken C-C in CCC(C)CF 366.8, Cl-Cl in ClCl (chlorine) 242.0; formed C-Cl in CC(Cl)CF 355.1, C-Cl in CCCl (chloroethane) 354.2; ΔH 608.8 - 709.3 = -100.5 kJ/mol